Bonds broken and formed, calculated (isolated molecules, 298.15 K, bond dissociation enthalpies in kcal/mol, machine-learned potential, ±0.6 kcal/mol)

O=C(O)C(Cc1ccc(Cl)cc1)C1CO1 + CCl -> C + O=C(O)C(Cc1ccc(Cl)c(Cl)c1)C1CO1: ΔH -3.2 kcal/mol
  broken: H-C in O=C(O)C(Cc1ccc(Cl)cc1)C1CO1 114.4, C-Cl in CCl 83.6
  formed: H-C in C 104.7, C-Cl in O=C(O)C(Cc1ccc(Cl)c(Cl)c1)C1CO1 96.5

O=C(O)C(Cc1ccc([N+](=O)[O-])cc1)C1CC1 + [H][H] -> O=C(O)CC1CC1 + Cc1ccc([N+](=O)[O-])cc1: ΔH -7.6 kcal/mol
  broken: C-C in O=C(O)C(Cc1ccc([N+](=O)[O-])cc1)C1CC1 67.7, H-H in [H][H] 104.1
  formed: C-H in O=C(O)CC1CC1 90.1, C-H in Cc1ccc([N+](=O)[O-])cc1 89.3

O=C(O)CCC(F)(F)F + [H][H] -> CCC(=O)O + FC(F)F: ΔH -3.2 kcal/mol
  broken: C-C in O=C(O)CCC(F)(F)F 101.2, H-H in [H][H] 104.1
  formed: C-H in CCC(=O)O 101.9, C-H in FC(F)F 106.6